Bond lengths and angles of N#Cc1nc(OC(F)(F)F)nc(C(N)=O)c1C#N, calculated (gas phase, atoms numbered as in the SMILES, hydrogens last)

bond: length (Å)
N1#C2: 1.157
C2-C3: 1.440
C3:N4: 1.333
N4:C5: 1.318
C5-O6: 1.352
O6-C7: 1.377
C7-F8: 1.316
C7-F9: 1.319
C7-F10: 1.319
C5:N11: 1.326
N11:C12: 1.327
C12-C13: 1.513
C13-N14: 1.344
C13=O15: 1.213
C12:C16: 1.402
C16-C17: 1.429
C17#N18: 1.158
C16:C3: 1.400

angle: value (degrees)
N1-C2-C3: 179.6
C2-C3-N4: 116.3
C2-C3-C16: 120.7
N4-C3-C16: 123.0
C3-N4-C5: 115.4
N4-C5-O6: 119.8
N4-C5-N11: 127.8
O6-C5-N11: 112.5
C5-O6-C7: 120.2
O6-C7-F8: 105.7
O6-C7-F9: 111.9
O6-C7-F10: 111.9
F8-C7-F9: 109.0
F8-C7-F10: 109.0